## Bonds broken and formed, calculated (gas phase, 298.15 K, bond dissociation enthalpies in kcal/mol, machine-learned potential, ±0.5 kcal/mol)

CC(C)(C)CSCCl + methane, C → chloroethane, CCCl + CC(C)(C)CS; broken C-S in CC(C)(C)CSCCl 70.5, C-H in methane, C 104.7; formed C-C in chloroethane, CCCl 89.2, S-H in CC(C)(C)CS 86.5; ΔH 175.2 - 175.7 = -0.5 kcal/mol

CC(C)(C)CSCS + chloromethane, CCl → CCSCS + CC(C)(C)Cl; broken C-C in CC(C)(C)CSCS 80.4, C-Cl in chloromethane, CCl 83.6; formed C-C in CCSCS 83.3, C-Cl in CC(C)(C)Cl 85.4; ΔH 164.0 - 168.7 = -4.7 kcal/mol